Distorted molecules: calculated forces (eV/Å, ±0.009) and positions (Å); atoms in the order of the SMILES, hydrogens last

N/C=C/OCCF

Energy above the relaxed shape: 1.362 eV

atom  Fx (eV/Å)  Fy (eV/Å)  Fz (eV/Å)  x (Å)   y (Å)   z (Å)
N1    -2.292     -2.063     -0.865     -1.093  -1.446  -2.473
C2    8.114      6.003      -6.165     -0.651  -0.881  -1.342
C3    -3.249     -1.596     6.154      -0.909  -0.841  -0.135
O4    0.204      0.071      -0.360     -0.478  -0.105  0.932
C5    0.143      0.105      -0.093     0.574   0.792   0.667
C6    -0.027     -0.009     -0.022     0.959   1.462   1.952
F7    0.008      -0.017     0.022      1.615   0.572   2.783
H8    -0.479     -0.489     -0.790     -1.759  -2.135  -2.155
H9    0.193      0.162      0.255      -0.407  -1.903  -3.055
H10   -2.404     -2.162     1.127      0.275   -0.049  -1.700
H11   -0.238     -0.047     0.698      -1.685  -1.533  0.162
H12   0.041      -0.012     0.020      0.254   1.554   -0.054
H13   -0.006     0.049      0.008      1.436   0.260   0.253
H14   -0.012     0.004      0.017      0.076   1.823   2.476
H15   0.001      0.001      -0.005     1.636   2.292   1.750

COCCC(=O)c1ccc(C)cc1

Energy above the relaxed shape: 0.405 eV

atom  Fx (eV/Å)  Fy (eV/Å)  Fz (eV/Å)  x (Å)   y (Å)   z (Å)
C1    -1.958     -0.788     2.034      3.667   -2.190  3.216
O2    -0.003     -0.612     0.297      2.456   -2.066  2.494
C3    -0.242     0.308      -0.362     2.409   -0.870  1.783
C4    0.901      -0.528     0.837      1.079   -0.783  1.047
C5    -1.547     -0.035     -0.081     0.969   0.463   0.231
O6    0.332      0.061      -0.054     1.821   1.321   0.220
C7    2.333      1.664      -0.102     -0.334  0.630   -0.538
C8    -2.461     0.281      -1.077     -1.310  -0.304  -0.542
C9    1.132      0.002      -0.033     -2.510  -0.053  -1.287
C10   -0.157     0.489      0.738      -2.633  1.097   -2.069
C11   1.512      -0.959     -0.212     -3.907  1.343   -2.881
C12   -0.687     -2.667     0.341      -1.596  2.088   -1.997
C13   -0.953     -0.627     0.070      -0.447  1.831   -1.286
H14   1.640      0.173      -1.185     4.484   -2.212  2.575
H15   0.051      0.836      -0.452     3.613   -3.168  3.756
H16   0.115      -0.253     -0.447     3.753   -1.390  3.978
H17   0.190      0.565      0.416      2.469   -0.036  2.460
H18   -0.040     0.069      -0.220     3.262   -0.801  1.106
H19   -0.054     -0.506     -0.656     0.995   -1.649  0.422
H20   0.026      0.454      -0.129     0.271   -0.920  1.776
H21   0.103      -0.697     0.420      -1.239  -1.197  0.021
H22   0.003      0.036      0.050      -3.294  -0.798  -1.301
H23   -0.289     0.686      -0.057     -4.095  2.389   -2.968
H24   -0.415     -0.052     0.270      -4.739  0.823   -2.445
H25   -0.080     0.236      0.190      -3.765  0.922   -3.887
H26   -0.063     1.600      -0.852     -1.709  2.933   -2.586
H27   0.613      0.265      0.257      0.339   2.546   -1.309